Calculated geometry (isolated molecules, Å, at the energy minimum)

C=C[C@H]1CC[C@@H]1N(C)C, C8H15N:

Rotational constants (GHz): 2.277, 1.264, 0.869

24
C=C[C@H]1CC[C@@H]1N(C)C
C 0.116 0.253 -0.549
H 1.559 0.742 -2.226
H -0.522 -0.266 -1.288
H -1.421 3.192 -0.426
H -0.585 -3.524 2.054
H -0.029 2.715 -1.404
C 1.497 0.548 -1.158
H -0.313 -2.612 -0.181
H 1.974 1.357 -0.606
C 1.956 -0.830 -0.638
H 1.096 -0.297 1.294
H 1.800 -1.611 -1.382
H -2.495 0.415 0.050
C -0.076 -2.584 1.896
C 0.783 -0.797 0.375
C -0.931 2.351 -0.914
C -1.779 0.873 0.752
H -2.272 1.706 1.249
H 0.306 -2.071 2.770
H -1.609 1.955 -1.686
H -1.512 0.128 1.498
N -0.584 1.349 0.077
C 0.080 -2.071 0.676
H 2.961 -0.919 -0.233

C=C[C@H]1CC[C@H]1NC(C)=O, C8H13NO:

Rotational constants (GHz): 2.074, 0.862, 0.659

23
C=C[C@H]1CC[C@H]1NC(C)=O
C 1.301 -0.464 -0.773
H -2.499 -0.187 3.435
O -0.451 1.295 2.718
C 1.952 0.842 -1.306
H 2.953 0.975 -0.903
H 1.979 0.966 -2.386
H 0.639 -3.056 -1.408
C -2.483 0.077 2.382
H -1.158 -0.586 0.296
H 1.218 2.565 -0.013
H -3.165 0.912 2.236
C 0.704 0.402 0.368
H 0.014 1.855 -1.108
H 1.386 0.440 1.216
H 1.969 -1.264 -0.455
H -0.344 -0.275 -2.230
H -2.826 -0.767 1.787
H -0.715 -2.642 -2.597
N -0.598 0.037 0.850
C 0.903 1.653 -0.512
C -1.089 0.528 2.018
C 0.266 -1.003 -1.702
C 0.047 -2.302 -1.911

C=C[C@H]1CC[C@@H]1NC(C)=O, C8H13NO:

Rotational constants (GHz): 1.865, 0.834, 0.667

23
C=C[C@H]1CC[C@@H]1NC(C)=O
C 1.525 2.436 1.344
C 0.051 -0.291 -0.686
H -2.424 -1.925 1.956
H 0.969 -0.876 -0.699
C 0.446 1.294 -2.049
N -0.836 -0.935 0.238
H -1.814 -3.543 1.565
C 0.378 1.213 -0.503
C 1.557 1.589 0.316
C -0.467 -2.008 0.994
H -1.488 0.281 -2.118
O 0.639 -2.513 0.927
H 0.604 2.921 1.639
H 0.074 2.200 -2.519
H -0.233 -0.714 -2.889
H 2.413 2.665 1.915
H -1.758 -0.558 0.364
H -0.516 1.735 -0.149
C -1.535 -2.550 1.913
H -1.113 -2.652 2.909
H 1.459 1.095 -2.400
H 2.495 1.113 0.045
C -0.428 0.023 -2.114